**Computed effects of one substituent (isolated molecules, 298.15 K, ±2 kJ/mol)**

Bond dissociation enthalpy:

substituent      molecule           product                     bond dissociation enthalpy (kJ/mol)
trifluoromethyl  O=CCCCCC(F)(F)F    O=C[CH]CCCC(F)(F)F + [H]    381
hydroxy          O=CCCCCO           O=C[CH]CCCO + [H]           366
methylsulfonyl   CS(=O)(=O)CCCCC=O  CS(=O)(=O)CCC[CH]C=O + [H]  380
bromo            O=CCCCCBr          O=C[CH]CCCBr + [H]          381
isopropyl        CC(C)CCCCC=O       CC(C)CCC[CH]C=O + [H]       378
carboxy          O=CCCCCC(=O)O      O=C[CH]CCCC(=O)O + [H]      379
cyclopropyl      O=CCCCCC1CC1       O=C[CH]CCCC1CC1 + [H]       380
vinyl            C=CCCCCC=O         C=CCCC[CH]C=O + [H]         378

substituent    molecule            product                      bond dissociation enthalpy (kJ/mol)
acetamido      CC(=O)NN1CCN(C)CC1  CC(=O)NN1[CH]CN(C)CC1 + [H]  398
carbamoyl      CN1CCN(C(N)=O)CC1   CN1C[CH]N(C(N)=O)CC1 + [H]   390
amino          CN1CCN(N)CC1        CN1C[CH]N(N)CC1 + [H]        393
methoxy        CON1CCN(C)CC1       CON1[CH]CN(C)CC1 + [H]       403
hydroxymethyl  CN1CCN(CO)CC1       CN1C[CH]N(CO)CC1 + [H]       388
vinyl          C=CN1CCN(C)CC1      C=CN1[CH]CN(C)CC1 + [H]      386
hydroxy        CN1CCN(O)CC1        CN1C[CH]N(O)CC1 + [H]        404
mercapto       CN1CCN(S)CC1        CN1C[CH]N(S)CC1 + [H]        388

Proton affinity:

substituent  molecule                   product                        proton affinity (kJ/mol)
acetoxy      CC(=O)Oc1nccc(C(C)=O)n1    CC(=O)Oc1nc(C(C)=O)cc[nH+]1    902
mercapto     CC(=O)c1ccnc(S)n1          CC(=O)c1cc[nH+]c(S)n1          882
phenyl       CC(=O)c1ccnc(-c2ccccc2)n1  CC(=O)c1cc[nH+]c(-c2ccccc2)n1  911
acetyl       CC(=O)c1ccnc(C(C)=O)n1     CC(=O)c1cc[nH+]c(C(C)=O)n1     901
carbamoyl    CC(=O)c1ccnc(C(N)=O)n1     CC(=O)c1cc[nH+]c(C(N)=O)n1     906
fluoro       CC(=O)c1ccnc(F)n1          CC(=O)c1cc[nH+]c(F)n1          843
vinyl        C=Cc1nccc(C(C)=O)n1        C=Cc1nc(C(C)=O)cc[nH+]1        903
oxiranyl     CC(=O)c1ccnc(C2CO2)n1      CC(=O)c1cc[nH+]c(C2CO2)n1      906